**Bond strengths of CC(=O)CC=C(C)c1ccc(Cl)cc1 (computed, isolated molecules, 298.15 K, machine-learned potential, ±2 kJ/mol)**

bond: radicals formed | bond dissociation enthalpy (kJ/mol)
C-C: C[C]=O + [CH2]C=C(C)c1ccc(Cl)cc1 | 271.9
C-H: CC(=O)[CH]C=C(C)c1ccc(Cl)cc1 + [H] | 322.1
C-C: [CH3] + CC(=CC[C]=O)c1ccc(Cl)cc1 | 354.2
C-H: [CH2]C(=CCC(C)=O)c1ccc(Cl)cc1 + [H] | 366.0
C-C: CC(=O)CC=[C]c1ccc(Cl)cc1 + [CH3] | 393.0
C-C: [CH2]C(C)=O + [CH]=C(C)c1ccc(Cl)cc1 | 397.7
C-H: [CH2]C(=O)CC=C(C)c1ccc(Cl)cc1 + [H] | 403.5
C-Cl: CC(=O)CC=C(C)c1cc[c]cc1 + [Cl] | 406.5
C-H: CC(=O)C[C]=C(C)c1ccc(Cl)cc1 + [H] | 454.2
C-H: CC(=O)CC=C(C)c1[c]cc(Cl)cc1 + [H] | 471.8
C-C: C[C]=CCC(C)=O + Clc1cc[c]cc1 | 475.9
C-H: CC(=O)CC=C(C)c1c[c]c(Cl)cc1 + [H] | 477.8